Relaxed molecules: computed positions (Å); atoms in the order of the SMILES, hydrogens last

OCOCCc1ccccc1:

Positions:
O1 1.260 1.040 -2.781
C2 1.712 -0.275 -2.601
O3 1.285 -0.837 -1.397
C4 1.887 -0.236 -0.259
C5 1.182 -0.756 0.981
C6 -0.240 -0.274 1.077
C7 -0.553 0.860 1.825
C8 -1.858 1.340 1.885
C9 -2.869 0.686 1.192
C10 -2.570 -0.447 0.444
C11 -1.264 -0.923 0.387
H12 0.300 1.017 -2.780
H13 1.340 -0.938 -3.380
H14 2.802 -0.214 -2.643
H15 2.951 -0.498 -0.233
H16 1.796 0.851 -0.319
H17 1.214 -1.846 0.965
H18 1.744 -0.423 1.854
H19 0.232 1.371 2.370
H20 -2.082 2.217 2.474
H21 -3.885 1.053 1.238
H22 -3.352 -0.962 -0.095
H23 -1.031 -1.800 -0.201

N#C[C@@H]([SiH3])Cc1ccccc1:

Positions:
N1 -1.908 -0.566 -2.457
C2 -1.598 0.174 -1.623
C3 -1.271 1.095 -0.541
Si4 -2.761 2.215 -0.199
C5 -0.825 0.331 0.728
C6 0.464 -0.417 0.523
C7 1.685 0.205 0.782
C8 2.883 -0.459 0.547
C9 2.872 -1.758 0.047
C10 1.659 -2.385 -0.213
C11 0.462 -1.719 0.024
H12 -0.449 1.730 -0.882
H13 -3.874 1.387 0.298
H14 -2.354 3.183 0.838
H15 -3.150 2.918 -1.432
H16 -1.619 -0.356 1.022
H17 -0.704 1.056 1.535
H18 1.697 1.214 1.176
H19 3.822 0.034 0.756
H20 3.802 -2.276 -0.138
H21 1.644 -3.393 -0.604
H22 -0.479 -2.209 -0.189